# Isomers (computed, isolated molecules, 298.15 K)

## C20H36FNO2 (±0.015 eV)

isomer: enthalpy above the lowest of these (eV)
- OCC[C@@H]1CC[C@@H](CCC[C@H]2CC[C@H]3CN[C@@H](F)[C@H]3C2)CCOC1: 0.178
- OCC[C@@H]1CC[C@@H](CCC[C@H]2CC[C@H]3CN[C@H](F)[C@@H]3C2)CCOC1: 0.171
- OCC[C@@H]1CC[C@H](CCC[C@@H]2CC[C@H]3CN[C@@H](F)[C@@H]3C2)CCOC1: 0.074
- OCC[C@@H]1CC[C@H](CCC[C@@H]2CC[C@H]3CN[C@H](F)[C@H]3C2)CCOC1: 0.000

## C16H20N2O5S (±0.015 eV)

- COC(=O)c1ccccc1[C@@H](O)[C@@H]([C@@H]1CC[C@H](C#N)C1)S(N)(=O)=O: 0.060
- COC(=O)c1ccccc1[C@@H](O)[C@@H]([C@H]1CC[C@@H](C#N)C1)S(N)(=O)=O: 0.043
- COC(=O)c1ccccc1[C@@H](O)[C@@H]([C@H]1CC[C@H](C#N)C1)S(N)(=O)=O: 0.016
- COC(=O)c1ccccc1[C@@H](O)[C@H]([C@@H]1CC[C@@H](C#N)C1)S(N)(=O)=O: 0.000

## C12H21NS (±0.01 eV)

- C1CC[C@@H]2SC[C@H]3CCCN[C@@]32CC1: 0.448
- C1CC[C@@H]2SC[C@H]3CCCN[C@]32CC1: 0.147
- C1CC[C@@H]2SC[C@@H]3CCCN[C@]32CC1: 0.052
- C1CC[C@@H]2SC[C@@H]3CCCN[C@@]32CC1: 0.000

## C10H10BrNO3 (±0.011 eV)

- COc1ccc(CC(=O)O/N=C/Br)cc1: 0.115
- COc1ccc(CC(=O)O/N=C\Br)cc1: 0.000

## C12H16N2O2S3 (±0.04 eV)

- COc1cnnc(O[C@H]2S[C@H]3CCC[C@H]3S2)c1SC: 1.963
- O=C(Nc1cnsc1S)[C@@H]1C[C@@H]2CSCC[C@H]2CO1: 0.000

## C11H24N4 (±0.011 eV)

- CN[C@@H]1C[C@H]2CCCCNC[C@H]2NCN1: 0.172
- CN[C@@H]1C[C@H]2CCCCNC[C@@H]2NCN1: 0.092
- CN[C@@H]1C[C@@H]2CCCCNC[C@@H]2NCN1: 0.087
- CN[C@@H]1C[C@@H]2CCCCNC[C@H]2NCN1: 0.000

## C9H12FO2PS (±0.03 eV)

- CP(C)c1cc(F)ccc1S(C)(=O)=O: 0.048
- CP(C)c1cc(S(C)(=O)=O)ccc1F: 0.000

## C13H14O3 (±0.011 eV)

- C=CCOC(=O)/C=C\c1ccc(OC)cc1: 0.212
- C=CCOC(=O)/C=C/c1ccc(OC)cc1: 0.000